Calculated enthalpies of isomers (gas phase, 298.15 K, machine-learned potential, ±0.2 kcal/mol)

C11H18OS:

isomer	enthalpy above the lowest of these (kcal/mol)
C1C[C@H]2CC[C@H]3OCS[C@H]3C[C@@H]2C1	0.0
C1C[C@H]2CC[C@H]3OCS[C@@H]3C[C@@H]2C1	0.2
C1C[C@H]2CC[C@H]3OCS[C@H]3C[C@H]2C1	0.3
C1C[C@H]2CC[C@@H]3OCS[C@H]3C[C@@H]2C1	0.5

C10H13NOS:

isomer	enthalpy above the lowest of these (kcal/mol)
c1cc2c(s1)[C@H]1NCCC[C@H]1OC2	0.0
c1cc2c(s1)[C@H]1NCCC[C@@H]1OC2	0.4

C14H18N4:

isomer	enthalpy above the lowest of these (kcal/mol)
CCc1nc(/C=N\c2ccccc2N(C)C)c[nH]1	0.0
CCc1nc(/C=N/c2ccccc2N(C)C)c[nH]1	0.0